A distorted molecule: computed positions (Å) and forces (meV/Å, ±9); atoms in the order of the SMILES, hydrogens last

Nc1ccc([C@H]2CC[C@H](CCl)C2)cc1:

Energy above the relaxed shape: 675 meV

atom x y z Fx Fy Fz
N1 1.614 -1.703 -4.553 -278 2104 598
C2 1.202 -1.261 -3.248 1507 -4610 -1921
C3 0.695 -0.062 -3.062 -1143 4044 605
C4 0.360 0.421 -1.805 819 -2836 1904
C5 0.540 -0.443 -0.679 -661 950 -1339
C6 0.138 -0.018 0.694 -45 304 1072
C7 0.851 1.225 1.292 -414 236 -2025
C8 0.070 1.512 2.530 -868 3295 -931
C9 -1.408 1.267 2.153 137 -592 98
C10 -2.230 0.701 3.297 1608 216 967
Cl11 -1.650 -0.928 3.867 -102 379 -244
C12 -1.362 0.367 0.901 -75 -1249 -551
C13 1.006 -1.733 -0.939 -255 91 2401
C14 1.335 -2.150 -2.178 963 -1284 -1204
H15 1.579 -2.666 -4.748 -153 -1132 180
H16 1.137 -1.186 -5.281 175 -135 89
H17 0.621 0.645 -3.860 -115 115 -685
H18 -0.027 1.367 -1.597 -494 1485 -247
H19 0.359 -0.831 1.392 -43 -146 -80
H20 1.902 1.062 1.462 400 -31 8
H21 0.730 2.055 0.531 265 -658 858
H22 0.364 0.895 3.301 593 -1399 1746
H23 0.231 2.595 2.847 -242 -1334 -131
H24 -1.902 2.202 1.914 -19 299 -121
H25 -3.237 0.566 3.042 -1350 -191 -374
H26 -2.149 1.352 4.184 -107 -291 -399
H27 -1.985 -0.573 1.009 573 1114 -133
H28 -1.681 0.887 -0.015 -151 -49 410
H29 1.114 -2.413 -0.080 -28 284 -477
H30 1.764 -3.172 -2.315 -497 1022 -69

Bond to hydrogen, length, relaxed length, force on H away from its neighbour:
N1–H15 0.983 1.007 1079
N1–H16 1.012 1.007 -215
C3–H17 1.069 1.083 596
C4–H18 1.043 1.083 1481
C6–H19 1.094 1.093 49
C7–H20 1.077 1.090 396
C7–H21 1.133 1.092 -1087
C8–H22 1.030 1.092 2314
C8–H23 1.140 1.089 -1338
C9–H24 1.084 1.093 293
C10–H25 1.048 1.087 1413
C10–H26 1.103 1.087 -500
C12–H27 1.133 1.089 -1252
C12–H28 1.101 1.092 -321
C13–H29 1.101 1.083 -550
C14–H30 1.117 1.082 -1118